## Conformers, calculated (gas phase, atoms numbered as in the SMILES, hydrogens last, ±0.4 kJ/mol)

### C[C@H](C/C=C(/NCc1nnno1)C1CCC1)[C@H]1CCCCS1

| conformer | shape | relative energy (kJ/mol) |
| --- | --- | --- |
| 1 | C1-C2-C3-C4 62°; C2-C3-C4-C5 -112°; C4-C5-N6-C7 -10°; C5-N6-C7-C8 -170°; N6-C7-C8-N9 16°; C2 on C17 axial | 0.00 |
| 2 | C1-C2-C3-C4 166°; C2-C3-C4-C5 103°; C4-C5-N6-C7 12°; C5-N6-C7-C8 170°; N6-C7-C8-N9 -19° | 1.66 |
| 3 | C1-C2-C3-C4 -60°; C2-C3-C4-C5 -149°; C4-C5-N6-C7 -121°; C5-N6-C7-C8 59°; N6-C7-C8-N9 -111°; C2 on C17 equatorial | 3.20 |
| 4 | C1-C2-C3-C4 150°; C2-C3-C4-C5 139°; C4-C5-N6-C7 11°; C5-N6-C7-C8 175°; N6-C7-C8-N9 138°; C2 on C17 axial | 7.60 |
| 5 | C1-C2-C3-C4 -71°; C2-C3-C4-C5 -138°; C4-C5-N6-C7 -18°; C5-N6-C7-C8 -59°; N6-C7-C8-N9 -35° | 8.23 |

### C[C@H](C/C=C(\NCc1nnno1)C1CCC1)[C@H]1CCCCS1

| conformer | shape | relative energy (kJ/mol) |
| --- | --- | --- |
| 1 | C1-C2-C3-C4 58°; C2-C3-C4-C5 -143°; C4-C5-N6-C7 -62°; C5-N6-C7-C8 -62°; N6-C7-C8-N9 -82°; C2 on C17 axial | 0.00 |
| 2 | C1-C2-C3-C4 -41°; C2-C3-C4-C5 160°; C4-C5-N6-C7 52°; C5-N6-C7-C8 42°; N6-C7-C8-N9 -130°; C2 on C17 equatorial | 2.90 |
| 3 | C1-C2-C3-C4 -61°; C2-C3-C4-C5 -132°; C4-C5-N6-C7 155°; C5-N6-C7-C8 -68°; N6-C7-C8-N9 -11° | 9.00 |
| 4 | C1-C2-C3-C4 -69°; C2-C3-C4-C5 97°; C4-C5-N6-C7 -136°; C5-N6-C7-C8 164°; N6-C7-C8-N9 -23°; C2 on C17 axial | 12.76 |
| 5 | C1-C2-C3-C4 -166°; C2-C3-C4-C5 -97°; C4-C5-N6-C7 39°; C5-N6-C7-C8 60°; N6-C7-C8-N9 5° | 15.31 |